Computed isomers (gas phase, 298.15 K)

C7H7NO5S (±3 kJ/mol)

isomer	ΔH relative to the lowest isomer listed (kJ/mol)
O=C(OCc1cccs1)OC[N+](=O)[O-]	22
O=[N+]([O-])COS(=O)(=O)c1ccccc1	65
O=[N+]([O-])c1ccc(CS(=O)(=O)O)cc1	0

C13H15N (±1 kJ/mol)

isomer	ΔH relative to the lowest isomer listed (kJ/mol)
C#CC[C@H]1CC[C@@H]1c1ccc(N)cc1	0
C#CC[C@H]1CC[C@H]1c1ccc(N)cc1	7

C12H20O (±1 kJ/mol)

isomer	ΔH relative to the lowest isomer listed (kJ/mol)
CC(=O)[C@H]1CCC[C@@H]2CCCC[C@H]21	35
CC(=O)[C@H]1CCC[C@H]2CCCC[C@H]21	11
CC(=O)[C@H]1CCC[C@H]2CCCC[C@@H]21	0
CC(=O)[C@H]1CCC[C@@H]2CCCC[C@@H]21	12

C7H13N (±0.8 kJ/mol)

isomer	ΔH relative to the lowest isomer listed (kJ/mol)
C=CC/C(CC)=N\C	0
C=CC/C(CC)=N/C	3